**Conformers, computed (isolated molecules, atoms numbered as in the SMILES, hydrogens last, from a machine-learned potential, ±0.4 kJ/mol)**

CC(=O)O[C@@H](CN)Cc1ccco1

conformer,shape,ΔE (kJ/mol)
1,C1-C2-O4-C5 173°; C2-O4-C5-C6 118°; O4-C5-C6-N7 -60°; C5-C6-N7-H20 -56°; O4-C5-C8-C9 63°,0.00
2,C1-C2-O4-C5 -179°; C2-O4-C5-C6 156°; O4-C5-C6-N7 -63°; C5-C6-N7-H20 68°; O4-C5-C8-C9 -179°,0.77
3,C1-C2-O4-C5 -180°; C2-O4-C5-C6 159°; O4-C5-C6-N7 -65°; C5-C6-N7-H20 67°; O4-C5-C8-C9 -62°,0.93
4,C1-C2-O4-C5 178°; C2-O4-C5-C6 85°; O4-C5-C6-N7 -172°; C5-C6-N7-H20 73°; O4-C5-C8-C9 67°,1.03
5,C1-C2-O4-C5 -178°; C2-O4-C5-C6 84°; O4-C5-C6-N7 63°; C5-C6-N7-H20 -51°; O4-C5-C8-C9 -176°,1.48

O=S(=O)(NCCO)c1nsnc1Br

conformer,shape,ΔE (kJ/mol)
1,O1-S2-N4-C5 27°; S2-N4-C5-C6 83°; N4-C5-C6-O7 55°; C5-C6-O7-H19 -82°; O1-S2-C8-N9 -123°; hydrogen bond O7-H···N9 2.10 Å,0.00
2,O1-S2-N4-C5 -42°; S2-N4-C5-C6 160°; N4-C5-C6-O7 61°; C5-C6-O7-H19 -172°; O1-S2-C8-N9 123°,3.63
3,O1-S2-N4-C5 -179°; S2-N4-C5-C6 -150°; N4-C5-C6-O7 50°; C5-C6-O7-H19 40°; O1-S2-C8-N9 -111°; hydrogen bond O7-H···N9 2.25 Å,4.93
4,O1-S2-N4-C5 41°; S2-N4-C5-C6 -174°; N4-C5-C6-O7 -57°; C5-C6-O7-H19 -71°; O1-S2-C8-N9 -123°,5.28
5,O1-S2-N4-C5 42°; S2-N4-C5-C6 179°; N4-C5-C6-O7 -55°; C5-C6-O7-H19 -67°; O1-S2-C8-N9 -124°,5.37